**Calculated electron affinities of radicals (isolated molecules, 298.15 K, from a machine-learned potential, ±0.02 eV)**

radical: anion; electron affinity (eV)
N[C](Cc1ccccc1)C(=O)OCS: N[C-](Cc1ccccc1)C(=O)OCS; 1.398
N[C](Cl)C(=O)OCC1CC1: N[C-](Cl)C(=O)OCC1CC1; 1.416
N[C](Cl)C(=O)OCc1ccccc1: N[C-](Cl)C(=O)OCc1ccccc1; 1.505
N[C](F)C(=O)OCC(F)(F)F: N[C-](F)C(=O)OCC(F)(F)F; 1.559
[NH]C(Cc1ccccc1)C(=O)OCS: [NH-]C(Cc1ccccc1)C(=O)OCS; 1.591
N[C](Cl)C(=O)OCF: N[C-](Cl)C(=O)OCF; 1.673
N[C](F)C(=O)OCBr: N[C-](F)C(=O)OCBr; 1.702
N[C](Cl)C(=O)OCC=O: N[C-](Cl)C(=O)OCC=O; 1.766
N[C](Cl)C(=O)OCBr: N[C-](Cl)C(=O)OCBr; 1.833
N[C](Cl)C(=O)OCCl: N[C-](Cl)C(=O)OCCl; 1.849
N[C](Cl)C(=O)OC[N+](=O)[O-]: N[C-](Cl)C(=O)OC[N+](=O)[O-]; 1.935
NC(F)C(=O)O[CH]C(=O)O: NC(F)C(=O)O[CH-]C(=O)O; 2.158
NC(Cl)C(=O)O[CH]C(=O)O: NC(Cl)C(=O)O[CH-]C(=O)O; 2.197
N[C](Cl)C(=O)OCC(=O)O: N[C-](Cl)C(=O)OCC(=O)O; 2.202
N[C](F)C(=O)OCC(=O)O: N[C-](F)C(=O)OCC(=O)O; 2.226
NC(Cl)C(=O)O[CH]C=O: NC(Cl)C(=O)O[CH-]C=O; 2.266
NC(Cc1ccccc1)C(=O)OC[S]: NC(Cc1ccccc1)C(=O)OC[S-]; 2.701
NC(F)C(=O)OCC([O])=O: NC(F)C(=O)OCC(=O)[O-]; 4.131
NC(Cl)C(=O)OCC([O])=O: NC(Cl)C(=O)OCC(=O)[O-]; 4.161